# Calculated conformers of c1ccc(C[P@H]Cc2ccncc2)cc1 (gas phase, atoms numbered as in the SMILES, hydrogens last, ±0.4 kJ/mol)

| conformer | shape | energy above the lowest (kJ/mol) |
| --- | --- | --- |
| 1 | C3-C4-C5-P6 -54°; C4-C5-P6-C7 -73°; C5-P6-C7-C8 -49°; P6-C7-C8-C9 -71° | 0.0 |
| 2 | C3-C4-C5-P6 -98°; C4-C5-P6-C7 51°; C5-P6-C7-C8 -167°; P6-C7-C8-C9 -78° | 2.6 |
| 3 | C3-C4-C5-P6 -100°; C4-C5-P6-C7 166°; C5-P6-C7-C8 -52°; P6-C7-C8-C9 97° | 2.8 |
| 4 | C3-C4-C5-P6 -72°; C4-C5-P6-C7 -73°; C5-P6-C7-C8 -169°; P6-C7-C8-C9 -82° | 5.0 |
| 5 | C3-C4-C5-P6 -93°; C4-C5-P6-C7 169°; C5-P6-C7-C8 74°; P6-C7-C8-C9 -108° | 5.6 |